Tautomers, calculated (isolated molecules, 298.15 K, machine-learned potential, ±1.7 kJ/mol)

tautomer A: tautomer B | ΔH (A to B) (kJ/mol) | ΔG (A to B) (kJ/mol)
N#CC=CCC(O)=CBr: N#CCC=CC(=O)CBr | -27 | -29
N#CC=CCC(=O)CBr: N#CCC=CC(=O)CBr | 1 | 1
N#CCC=CC(O)=CBr: N#CCC=CC(=O)CBr | -20 | -21
N#CC=CC=C(O)CBr: N#CCC=CC(=O)CBr | -11 | -12